Reaction enthalpies from bond strengths, computed (isolated molecules, 298.15 K, bond dissociation enthalpies in kJ/mol, machine-learned potential, ±2 kJ/mol):

CCC(CCCO)(OC)OC + hydrogen bromide, Br -> OCBr + CCC(CC)(OC)OC: ΔH 15 kJ/mol
  broken: C-C in CCC(CCCO)(OC)OC 359, Br-H in hydrogen bromide, Br 365
  formed: C-Br in OCBr 287, C-H in CCC(CC)(OC)OC 422